Conformers, calculated (isolated molecules, atoms numbered as in the SMILES, hydrogens last, ±0.1 kcal/mol):

**COC[C@](N)(O)Br**

conformer	shape	relative energy (kcal/mol)
1	C1-O2-C3-C4 121°; O2-C3-C4-N5 169°; C3-C4-N5-H13 -171°; C3-C4-O6-H15 -42°; hydrogen bond O6-H···O2 2.13 Å	0.00
2	C1-O2-C3-C4 -177°; O2-C3-C4-N5 171°; C3-C4-N5-H13 -171°; C3-C4-O6-H15 -43°; hydrogen bond O6-H···O2 2.15 Å	0.09
3	C1-O2-C3-C4 96°; O2-C3-C4-N5 53°; C3-C4-N5-H13 74°; C3-C4-O6-H15 164°	1.49
4	C1-O2-C3-C4 -180°; O2-C3-C4-N5 171°; C3-C4-N5-H13 -76°; C3-C4-O6-H15 -41°; hydrogen bond O6-H···O2 2.11 Å	1.56
5	C1-O2-C3-C4 -176°; O2-C3-C4-N5 -53°; C3-C4-N5-H13 165°; C3-C4-O6-H15 102°	2.05

15
COC[C@](N)(O)Br conformer 1, 0.00 kcal/mol
C 0.06 0.45 2.24
O -0.75 0.28 1.09
C -0.16 0.70 -0.11
C -0.10 -0.48 -1.06
N 0.24 -0.12 -2.37
O -1.25 -1.19 -1.08
Br 1.38 -1.74 -0.25
H 0.99 -0.10 2.15
H -0.51 0.06 3.09
H 0.27 1.51 2.41
H 0.84 1.12 0.05
H -0.80 1.45 -0.58
H 0.12 -0.90 -3.00
H 1.19 0.22 -2.43
H -1.54 -1.25 -0.16

15
COC[C@](N)(O)Br conformer 2, 0.09 kcal/mol
C 1.33 1.36 1.47
O 1.07 0.45 0.42
C -0.30 0.25 0.23
C -0.46 -0.80 -0.86
N -1.79 -1.23 -0.99
O 0.34 -1.88 -0.64
Br 0.18 0.13 -2.60
H 0.90 2.34 1.25
H 0.92 0.99 2.42
H 2.41 1.45 1.56
H -0.81 1.17 -0.06
H -0.77 -0.16 1.13
H -1.83 -2.03 -1.61
H -2.38 -0.50 -1.36
H 1.20 -1.55 -0.37

15
COC[C@](N)(O)Br conformer 3, 1.49 kcal/mol
C 0.29 -0.93 -1.87
O 0.86 -0.84 -0.58
C 0.85 0.46 -0.04
C -0.37 0.64 0.86
N -0.54 -0.34 1.89
O -1.50 0.67 0.07
Br -0.11 2.39 1.78
H -0.77 -0.67 -1.87
H 0.82 -0.29 -2.57
H 0.40 -1.97 -2.19
H 0.84 1.22 -0.82
H 1.74 0.57 0.57
H 0.12 -0.19 2.64
H -0.37 -1.25 1.48
H -2.25 0.53 0.66

15
COC[C@](N)(O)Br conformer 4, 1.56 kcal/mol
C -0.09 -2.36 -0.47
O -0.24 -0.98 -0.72
C 0.27 -0.19 0.32
C 0.06 1.27 -0.05
N 0.36 2.11 1.06
O -1.23 1.47 -0.52
Br 1.36 1.74 -1.48
H 0.97 -2.62 -0.37
H -0.52 -2.89 -1.31
H -0.61 -2.64 0.45
H 1.34 -0.37 0.48
H -0.28 -0.37 1.25
H -0.40 2.04 1.72
H 0.44 3.07 0.76
H -1.44 0.72 -1.09

**CN(C)[C@H]1NC(=O)[C@@H]1C(N)=O**

conformer	shape	relative energy (kcal/mol)
1	C1-N2-C4-N5 -60°; C6-C8-C9-N10 38°; C8-C9-N10-H21 -11°; hydrogen bond N10-H···O7 2.23 Å	0.00
2	C1-N2-C4-N5 65°; C6-C8-C9-N10 40°; C8-C9-N10-H21 -178°; hydrogen bond N10-H···O7 2.23 Å	0.73

**CCCC(=O)/C=C/CCl**

conformer	shape	relative energy (kcal/mol)
1	C1-C2-C3-C4 180°; C2-C3-C4-O5 0°; C3-C4-C6-C7 -180°; C6-C7-C8-Cl9 0°	0.00
2	C1-C2-C3-C4 71°; C2-C3-C4-O5 8°; C3-C4-C6-C7 178°; C6-C7-C8-Cl9 -1°	0.03
3	C1-C2-C3-C4 180°; C2-C3-C4-O5 1°; C3-C4-C6-C7 -2°; C6-C7-C8-Cl9 -121°	0.07
4	C1-C2-C3-C4 71°; C2-C3-C4-O5 9°; C3-C4-C6-C7 -3°; C6-C7-C8-Cl9 -121°	0.14
5	C1-C2-C3-C4 -72°; C2-C3-C4-O5 -7°; C3-C4-C6-C7 -1°; C6-C7-C8-Cl9 -120°	0.15

**CCCC(=O)/C=C\CCl**

conformer	shape	relative energy (kcal/mol)
1	C1-C2-C3-C4 180°; C2-C3-C4-O5 3°; C3-C4-C6-C7 163°; C6-C7-C8-Cl9 -145°	0.00
2	C1-C2-C3-C4 71°; C2-C3-C4-O5 12°; C3-C4-C6-C7 163°; C6-C7-C8-Cl9 -146°	0.01
3	C1-C2-C3-C4 -71°; C2-C3-C4-O5 -10°; C3-C4-C6-C7 162°; C6-C7-C8-Cl9 -149°	0.06
4	C1-C2-C3-C4 60°; C2-C3-C4-O5 -115°; C3-C4-C6-C7 -155°; C6-C7-C8-Cl9 137°	0.48
5	C1-C2-C3-C4 -179°; C2-C3-C4-O5 -109°; C3-C4-C6-C7 -161°; C6-C7-C8-Cl9 146°	0.65

**OCCC/C=C/c1ccc(F)cc1**

conformer	shape	relative energy (kcal/mol)
1	H14-O1-C2-C3 63°; O1-C2-C3-C4 -74°; C2-C3-C4-C5 63°; C3-C4-C5-C6 -120°; C5-C6-C7-C8 -170°	0.00
2	H14-O1-C2-C3 -177°; O1-C2-C3-C4 61°; C2-C3-C4-C5 62°; C3-C4-C5-C6 -114°; C5-C6-C7-C8 -8°	0.16
3	H14-O1-C2-C3 66°; O1-C2-C3-C4 59°; C2-C3-C4-C5 65°; C3-C4-C5-C6 -111°; C5-C6-C7-C8 -164°	0.45
4	H14-O1-C2-C3 -177°; O1-C2-C3-C4 64°; C2-C3-C4-C5 -176°; C3-C4-C5-C6 -117°; C5-C6-C7-C8 167°	0.60
5	H14-O1-C2-C3 -65°; O1-C2-C3-C4 -61°; C2-C3-C4-C5 179°; C3-C4-C5-C6 -118°; C5-C6-C7-C8 169°	0.83

**OCCC/C=C\c1ccc(F)cc1**

conformer	shape	relative energy (kcal/mol)
1	H14-O1-C2-C3 -81°; O1-C2-C3-C4 60°; C2-C3-C4-C5 64°; C3-C4-C5-C6 -105°; C5-C6-C7-C8 128°	0.00
2	H14-O1-C2-C3 -84°; O1-C2-C3-C4 63°; C2-C3-C4-C5 67°; C3-C4-C5-C6 -101°; C5-C6-C7-C8 -55°	0.01
3	H14-O1-C2-C3 -65°; O1-C2-C3-C4 -64°; C2-C3-C4-C5 -68°; C3-C4-C5-C6 125°; C5-C6-C7-C8 -42°	0.30
4	H14-O1-C2-C3 -180°; O1-C2-C3-C4 63°; C2-C3-C4-C5 -178°; C3-C4-C5-C6 -136°; C5-C6-C7-C8 -39°	1.05
5	H14-O1-C2-C3 -178°; O1-C2-C3-C4 -180°; C2-C3-C4-C5 -66°; C3-C4-C5-C6 136°; C5-C6-C7-C8 -142°	1.41